Geometry and vibrations of C=C[C@@H](C#N)O/C=C\C#CC, C9H9NO (computed, isolated molecules, Å, at the energy minimum)

20
C=C[C@@H](C#N)O/C=C\C#CC C9H9NO
C -1.650 -0.142 1.054
C -1.767 2.472 1.567
C 2.343 -0.653 -0.746
H -0.968 -3.318 -0.095
H 4.026 -0.036 -1.831
H -2.799 2.814 1.620
C -0.781 -2.266 0.052
C 0.872 -0.599 -0.453
O 0.384 -1.932 -0.560
C -1.658 -1.533 0.756
C -1.714 1.037 1.315
C 0.156 0.297 -1.379
H 2.416 0.713 -2.350
N -0.367 1.015 -2.118
H -1.276 2.723 2.507
H -1.270 3.013 0.763
H 2.891 -1.324 -0.097
H -2.502 -2.097 1.130
C 2.958 0.046 -1.694
H 0.706 -0.231 0.560

Vibrational wavenumbers, cm⁻¹: 21, 42, 61, 73, 98, 147, 182, 194, 236, 270, 339, 353, 408, 439, 533, 570, 601, 662, 689, 758, 840, 915, 946, 971, 976, 1003, 1020, 1055, 1056, 1090, 1132, 1203, 1319, 1322, 1352, 1374, 1418, 1438, 1458, 1490, 1491, 1680, 1698, 2294, 2298, 3046, 3070, 3119, 3124, 3156, 3179, 3186, 3222, 3252
Zero-point energy: 406 kJ/mol
Entropy at 298.15 K (vibrations below 60 cm^-1 counted as 60): 463.7 J/(mol K)
Rotational constants (GHz): 1.447, 0.811, 0.619